Reaction thermochemistry, computed (gas phase, 298.15 K, ±3 kJ/mol):

| reaction | type | reaction enthalpy (kJ/mol) |
| --- | --- | --- |
| COC(=O)CC=NCSC + [H][H] = COC(=O)CCNCSC | hydrogenation of the C=N bond | -98 |
| COC(=O)CC=NCSC + O = CO + CSCN=CCC(=O)O | hydrolysis of the C(=O)-O bond | 18 |
| COC(=O)CC=NCSC + C = CCC=NCSC + COC=O | exchange of groups with methane | 34 |
| COC(=O)CC=NCSC + C = C=NCSC + CCC(=O)OC | exchange of groups with methane | 29 |